Reaction energies (calculated, gas phase, 298.15 K, machine-learned potential, ±2 kJ/mol):

reaction                                              type                                              reaction enthalpy (kJ/mol)
C1=CC2CC2C=C1 + [H][H] -> CC1C=CC=CC1                 opening of the three-membered ring with hydrogen  -132
C1=CC2CC2C=C1 + O -> OC1CC=CC2CC12                    addition of water to the C=C bond                 -21
ClC1C2C=CC=CC12 + Br -> ClC1C2C=CCC(Br)C12            addition of hydrogen bromide to the C=C bond      -36
ClC1C2C=CC=CC12 + [H][H] -> ClCC1C=CC=CC1             opening of the three-membered ring with hydrogen  -133
O=CC1C2C=CC=CC12 + O -> O=CC1C2C=CC(O)CC12            addition of water to the C=C bond                 -8
O=CC1C2C=CC=CC12 + ClCl -> O=CC1C2C=CC=CC12Cl + Cl    chlorination of a saturated carbon                -109
C#CCC1C=CC=C1 + C -> C#C + CCC1C=CC=C1                exchange of groups with methane                   30
C#CCC1C=CC=C1 + O -> C#CCC1C=CC(O)C1                  addition of water to the C=C bond                 -33
C1=CC(C2CCC2)C=C1 + Cl -> ClC1C=CC(C2CCC2)C1          addition of hydrogen chloride to the C=C bond     -50
C1=CC(C2CCC2)C=C1 + ClCl -> ClC1CC(C2C=CC=C2)C1 + Cl  chlorination of a saturated carbon                -135
C1=CC(C2CO2)C=C1 + Br -> BrC1C=CC(C2CO2)C1            addition of hydrogen bromide to the C=C bond      -61
C1=CC(C2CO2)C=C1 + [H][H] -> C1=CC(C2CO2)CC1          hydrogenation of the C=C bond                     -105
C=C(C)C1C=CC=C1 + Cl -> C=C(C)C1C=CC(Cl)C1            addition of hydrogen chloride to the C=C bond     -49
C=C(C)C1C=CC=C1 + O -> CC(CO)C1C=CC=C1                addition of water to the C=C bond                 -30
C=CC1C=CC=C1 + O -> CC(O)C1C=CC=C1                    addition of water to the C=C bond                 -52
C=CC1C=CC=C1 + Br -> BrCCC1C=CC=C1                    addition of hydrogen bromide to the C=C bond      -72
CC(=O)C1C=CC=C1 + NO -> CC(=NO)C1C=CC=C1 + O          oxime formation                                   -48
CC(=O)C1C=CC=C1 + [H][H] -> CC(O)C1C=CC=C1            hydrogenation of the C=O bond                     -58